Conformers, calculated (isolated molecules, atoms numbered as in the SMILES, hydrogens last, machine-learned potential, ±0.4 kJ/mol):

C=C[C@H](OC/C=C\CC#N)c1ccco1

conformer	shape	relative energy (kJ/mol)
1	C1-C2-C3-O4 -121°; C2-C3-O4-C5 -174°; C3-O4-C5-C6 -64°; O4-C5-C6-C7 129°; C6-C7-C8-C9 -132°	0.0
2	C1-C2-C3-O4 -1°; C2-C3-O4-C5 173°; C3-O4-C5-C6 159°; O4-C5-C6-C7 -37°; C6-C7-C8-C9 -104°	5.1
3	C1-C2-C3-O4 -123°; C2-C3-O4-C5 177°; C3-O4-C5-C6 177°; O4-C5-C6-C7 -60°; C6-C7-C8-C9 -132°	6.2
4	C1-C2-C3-O4 -122°; C2-C3-O4-C5 177°; C3-O4-C5-C6 176°; O4-C5-C6-C7 -66°; C6-C7-C8-C9 -119°	6.2

C=C[C@H](OC/C=C/CC(=O)O)C(C)C

conformer	shape	relative energy (kJ/mol)
1	C1-C2-C3-O4 7°; C2-C3-O4-C5 87°; C3-O4-C5-C6 76°; O4-C5-C6-C7 -112°; C6-C7-C8-C9 -114°	0.0
2	C1-C2-C3-O4 7°; C2-C3-O4-C5 85°; C3-O4-C5-C6 75°; O4-C5-C6-C7 -120°; C6-C7-C8-C9 -114°	3.1
3	C1-C2-C3-O4 -119°; C2-C3-O4-C5 71°; C3-O4-C5-C6 179°; O4-C5-C6-C7 -125°; C6-C7-C8-C9 -119°	4.3
4	C1-C2-C3-O4 11°; C2-C3-O4-C5 82°; C3-O4-C5-C6 -174°; O4-C5-C6-C7 -121°; C6-C7-C8-C9 129°	4.5
5	C1-C2-C3-O4 13°; C2-C3-O4-C5 84°; C3-O4-C5-C6 75°; O4-C5-C6-C7 -116°; C6-C7-C8-C9 -118°	6.2

C=C[C@H](OC/C=C\CC(=O)O)C(C)C

conformer	shape	relative energy (kJ/mol)
1	C1-C2-C3-O4 17°; C2-C3-O4-C5 77°; C3-O4-C5-C6 -178°; O4-C5-C6-C7 -70°; C6-C7-C8-C9 103°; hydrogen bond O11-H···O4 1.79 Å	0.0
2	C1-C2-C3-O4 10°; C2-C3-O4-C5 79°; C3-O4-C5-C6 -171°; O4-C5-C6-C7 14°; C6-C7-C8-C9 -92°; hydrogen bond O11-H···O4 1.81 Å	4.0
3	C1-C2-C3-O4 -126°; C2-C3-O4-C5 62°; C3-O4-C5-C6 -97°; O4-C5-C6-C7 127°; C6-C7-C8-C9 -131°	6.4
4	C1-C2-C3-O4 -117°; C2-C3-O4-C5 71°; C3-O4-C5-C6 174°; O4-C5-C6-C7 135°; C6-C7-C8-C9 74°	6.7
5	C1-C2-C3-O4 -119°; C2-C3-O4-C5 68°; C3-O4-C5-C6 66°; O4-C5-C6-C7 66°; C6-C7-C8-C9 -130°	8.0

C=C[C@H](OC/C=C\CC(=O)O)C(F)(F)F

conformer	shape	relative energy (kJ/mol)
1	C1-C2-C3-O4 -129°; C2-C3-O4-C5 68°; C3-O4-C5-C6 65°; O4-C5-C6-C7 -124°; C6-C7-C8-C9 127°	0.0
2	C1-C2-C3-O4 11°; C2-C3-O4-C5 81°; C3-O4-C5-C6 66°; O4-C5-C6-C7 -117°; C6-C7-C8-C9 103°	2.6
3	C1-C2-C3-O4 -128°; C2-C3-O4-C5 73°; C3-O4-C5-C6 70°; O4-C5-C6-C7 -120°; C6-C7-C8-C9 -130°	5.5
4	C1-C2-C3-O4 -129°; C2-C3-O4-C5 145°; C3-O4-C5-C6 -66°; O4-C5-C6-C7 118°; C6-C7-C8-C9 -121°	6.2

C=C[C@H](OC/C=C/CC(=O)O)C(F)F

conformer	shape	relative energy (kJ/mol)
1	C1-C2-C3-O4 9°; C2-C3-O4-C5 82°; C3-O4-C5-C6 73°; O4-C5-C6-C7 -114°; C6-C7-C8-C9 -119°	0.0
2	C1-C2-C3-O4 -122°; C2-C3-O4-C5 149°; C3-O4-C5-C6 -76°; O4-C5-C6-C7 -6°; C6-C7-C8-C9 -119°	2.2
3	C1-C2-C3-O4 10°; C2-C3-O4-C5 84°; C3-O4-C5-C6 -175°; O4-C5-C6-C7 -121°; C6-C7-C8-C9 117°	2.3
4	C1-C2-C3-O4 -5°; C2-C3-O4-C5 129°; C3-O4-C5-C6 70°; O4-C5-C6-C7 -114°; C6-C7-C8-C9 -110°	4.4
5	C1-C2-C3-O4 -132°; C2-C3-O4-C5 147°; C3-O4-C5-C6 -169°; O4-C5-C6-C7 -124°; C6-C7-C8-C9 128°	5.6

C=C[C@H](OC/C=C\CC(=O)O)C(F)F

conformer	shape	relative energy (kJ/mol)
1	C1-C2-C3-O4 -134°; C2-C3-O4-C5 155°; C3-O4-C5-C6 -61°; O4-C5-C6-C7 112°; C6-C7-C8-C9 -107°	0.0
2	C1-C2-C3-O4 7°; C2-C3-O4-C5 84°; C3-O4-C5-C6 72°; O4-C5-C6-C7 -128°; C6-C7-C8-C9 -74°	0.9
3	C1-C2-C3-O4 5°; C2-C3-O4-C5 94°; C3-O4-C5-C6 179°; O4-C5-C6-C7 -1°; C6-C7-C8-C9 -62°	1.3
4	C1-C2-C3-O4 9°; C2-C3-O4-C5 82°; C3-O4-C5-C6 74°; O4-C5-C6-C7 60°; C6-C7-C8-C9 -105°	2.0
5	C1-C2-C3-O4 -119°; C2-C3-O4-C5 83°; C3-O4-C5-C6 -174°; O4-C5-C6-C7 71°; C6-C7-C8-C9 -105°; hydrogen bond O11-H···O4 1.87 Å	4.0